Reaction enthalpies from bond strengths (calculated, gas phase, 298.15 K, bond dissociation enthalpies in kJ/mol, ±2 kJ/mol)

CCc1csc([N+](=O)[O-])n1 + C → CC(C)c1csc([N+](=O)[O-])n1 + [H][H]
Broken: C-H in CCc1csc([N+](=O)[O-])n1 370.1, C-H in C 438.0
Formed: C-C in CC(C)c1csc([N+](=O)[O-])n1 327.2, H-H in [H][H] 435.4
ΔH = 808.1 - 762.6 = 45.5 kJ/mol

CCc1nc(-c2ccccc2)cs1 + BrBr → Brc1nc(-c2ccccc2)cs1 + CCBr
Broken: C-C in CCc1nc(-c2ccccc2)cs1 433.2, Br-Br in BrBr 192.5
Formed: C-Br in Brc1nc(-c2ccccc2)cs1 328.0, C-Br in CCBr 296.5
ΔH = 625.7 - 624.5 = 1.2 kJ/mol

CCc1nc(Br)cs1 + [H][H] → Cc1nc(Br)cs1 + C
Broken: C-C in CCc1nc(Br)cs1 321.2, H-H in [H][H] 435.4
Formed: C-H in Cc1nc(Br)cs1 370.8, C-H in C 438.0
ΔH = 756.6 - 808.8 = -52.2 kJ/mol

CCc1nc(C#N)cs1 + Br → N#Cc1csc(CCBr)n1 + [H][H]
Broken: C-H in CCc1nc(C#N)cs1 425.8, Br-H in Br 364.7
Formed: C-Br in N#Cc1csc(CCBr)n1 296.5, H-H in [H][H] 435.4
ΔH = 790.5 - 731.9 = 58.6 kJ/mol

CCc1nc(C(C)C)cs1 + CCl → CC + CCc1nc(C(C)Cl)cs1
Broken: C-C in CCc1nc(C(C)C)cs1 323.7, C-Cl in CCl 349.7
Formed: C-C in CC 376.5, C-Cl in CCc1nc(C(C)Cl)cs1 303.6
ΔH = 673.4 - 680.1 = -6.7 kJ/mol

CCc1nc(C(F)(F)F)cs1 + ClCl → FC(F)(F)c1csc(Cl)n1 + CCCl
Broken: C-C in CCc1nc(C(F)(F)F)cs1 440.1, Cl-Cl in ClCl 242.0
Formed: C-Cl in FC(F)(F)c1csc(Cl)n1 390.9, C-Cl in CCCl 354.2
ΔH = 682.1 - 745.1 = -63.0 kJ/mol